## Conformers (computed, gas phase, atoms numbered as in the SMILES, hydrogens last, machine-learned potential, ±0.1 kcal/mol)

### CC(=O)O/C=C\[C@H]1C[C@H]1C(F)(F)F

conformer: shape | ΔE (kcal/mol)
1: C1-C2-O4-C5 179°; C2-O4-C5-C6 -179°; C5-C6-C7-C8 150°; C8-C9-C10-F11 -94° | 0.00
2: C1-C2-O4-C5 -178°; C2-O4-C5-C6 -177°; C5-C6-C7-C8 147°; C8-C9-C10-F11 147° | 0.01
3: C1-C2-O4-C5 -180°; C2-O4-C5-C6 179°; C5-C6-C7-C8 66°; C8-C9-C10-F11 -96° | 1.66

### CC(=O)O/C=C\[C@H]1C[C@@H]1C(F)(F)F

1: C1-C2-O4-C5 178°; C2-O4-C5-C6 179°; C5-C6-C7-C8 -124°; C8-C9-C10-F11 -156° | 0.00
2: C1-C2-O4-C5 176°; C2-O4-C5-C6 172°; C5-C6-C7-C8 -123°; C8-C9-C10-F11 85° | 0.06
3: C1-C2-O4-C5 -180°; C2-O4-C5-C6 175°; C5-C6-C7-C8 -160°; C8-C9-C10-F11 -33° | 0.25
4: C1-C2-O4-C5 -179°; C2-O4-C5-C6 179°; C5-C6-C7-C8 45°; C8-C9-C10-F11 -154° | 0.56

### CC(=O)O/C=C/[C@H]1C[C@H]1C(F)F

1: C1-C2-O4-C5 -178°; C2-O4-C5-C6 179°; C5-C6-C7-C8 30°; C8-C9-C10-F11 -88° | 0.00
2: C1-C2-O4-C5 -179°; C2-O4-C5-C6 -178°; C5-C6-C7-C8 149°; C8-C9-C10-F11 20° | 0.54
3: C1-C2-O4-C5 178°; C2-O4-C5-C6 176°; C5-C6-C7-C8 -124°; C8-C9-C10-F11 -85° | 1.54
4: C1-C2-O4-C5 -179°; C2-O4-C5-C6 -180°; C5-C6-C7-C8 34°; C8-C9-C10-F11 24° | 1.92